Computed conformers (isolated molecules, atoms numbered as in the SMILES, hydrogens last, from a machine-learned potential, ±0.004 eV)

**O=Cc1ccccc1NO**

conformer	shape	energy above the lowest (eV)
1	O1-C2-C3-C4 176°; C7-C8-N9-O10 -27°; C8-N9-O10-H17 122°; hydrogen bond N9-H···O1 1.97 Å	0.000
2	O1-C2-C3-C4 177°; C7-C8-N9-O10 -22°; C8-N9-O10-H17 -67°; hydrogen bond N9-H···O1 1.96 Å	0.091
3	O1-C2-C3-C4 -173°; C7-C8-N9-O10 -131°; C8-N9-O10-H17 -89°; hydrogen bond O10-H···O1 1.81 Å	0.120
4	O1-C2-C3-C4 -7°; C7-C8-N9-O10 12°; C8-N9-O10-H17 -121°	0.241
5	O1-C2-C3-C4 -15°; C7-C8-N9-O10 120°; C8-N9-O10-H17 132°	0.265

**C#CC[C@H]1O[C@H]1CC**

conformer	shape	energy above the lowest (eV)
1	C2-C3-C4-O5 -163°; O5-C6-C7-C8 161°	0.000
2	C2-C3-C4-O5 -159°; O5-C6-C7-C8 -74°	0.007
3	C2-C3-C4-O5 85°; O5-C6-C7-C8 -75°	0.048
4	C2-C3-C4-O5 82°; O5-C6-C7-C8 161°	0.054

**C#CC[C@H]1O[C@@H]1CC**

conformer	shape	energy above the lowest (eV)
1	C2-C3-C4-O5 -163°; O5-C6-C7-C8 74°	0.000
2	C2-C3-C4-O5 -163°; O5-C6-C7-C8 -163°	0.004
3	C2-C3-C4-O5 -163°; O5-C6-C7-C8 -48°	0.023
4	C2-C3-C4-O5 82°; O5-C6-C7-C8 74°	0.035
5	C2-C3-C4-O5 82°; O5-C6-C7-C8 -163°	0.044

**OCc1nc(S)co1**

conformer	shape	energy above the lowest (eV)
1	H9-O1-C2-C3 2°; O1-C2-C3-N4 -1°; N4-C5-S6-H12 57°; hydrogen bond O1-H···N4 2.16 Å	0.000
2	H9-O1-C2-C3 2°; O1-C2-C3-N4 0°; N4-C5-S6-H12 179°; hydrogen bond O1-H···N4 2.15 Å	0.039
3	H9-O1-C2-C3 -62°; O1-C2-C3-N4 -125°; N4-C5-S6-H12 180°	0.098
4	H9-O1-C2-C3 170°; O1-C2-C3-N4 118°; N4-C5-S6-H12 -55°	0.109
5	H9-O1-C2-C3 -173°; O1-C2-C3-N4 -116°; N4-C5-S6-H12 -179°	0.150

**O[C@H]1CCC[C@H]2NCS[C@@H]12**

conformer	shape	energy above the lowest (eV)
1	H11-O1-C2-C3 -175°; O1 on C2 axial; N7 on C6 axial; S9 on C10 equatorial	0.000
2	H11-O1-C2-C3 -61°; O1 on C2 equatorial; N7 on C6 equatorial; S9 on C10 axial	0.162
3	H11-O1-C2-C3 50°; O1 on C2 equatorial; N7 on C6 equatorial; S9 on C10 axial	0.215
4	H11-O1-C2-C3 51°; O1 on C2 equatorial; N7 on C6 equatorial; S9 on C10 axial	0.338

**O[C@H]1CCC[C@@H]2NCS[C@@H]12**

conformer	shape	energy above the lowest (eV)
1	H11-O1-C2-C3 -167°; O1 on C2 axial; N7 on C6 equatorial; S9 on C10 equatorial	0.000
2	H11-O1-C2-C3 73°; O1 on C2 axial; N7 on C6 equatorial; S9 on C10 equatorial	0.168
3	H11-O1-C2-C3 -163°	0.211